# Isomers, computed (gas phase, 298.15 K)

## C17H24O2S (±0.3 kcal/mol)

isomer,enthalpy above the lowest of these (kcal/mol)
C(#C[C@@H]1CS[C@@H]2OC[C@@H]3CCCCO[C@H]3[C@@H]2C1)C1CC1,3.5
C(#C[C@@H]1CS[C@@H]2OC[C@H]3CCCCO[C@@H]3[C@H]2C1)C1CC1,3.2
C(#C[C@@H]1CS[C@@H]2OC[C@H]3CCCCO[C@H]3[C@H]2C1)C1CC1,1.3
C(#C[C@@H]1CS[C@@H]2OC[C@H]3CCCCO[C@H]3[C@@H]2C1)C1CC1,0.0

## C6H6N2O2 (±0.2 kcal/mol)

isomer,enthalpy above the lowest of these (kcal/mol)
COC(=O)/N=C\C=C/C#N,2.2
COC(=O)/N=C\C=C\C#N,2.0
COC(=O)/N=C/C=C\C#N,0.6
COC(=O)/N=C/C=C/C#N,0.0

## C13H17N (±0.6 kcal/mol)

isomer,enthalpy above the lowest of these (kcal/mol)
c1ccc(C[C@@]23CCC[C@@H]2CC3)nc1,25.3
c1ccc2c(c1)CC[C@@H]1CCNC[C@@H]21,5.8
c1cc2c(cn1)CC[C@@H]1CCCC[C@@H]21,0.0